Bond lengths and angles, computed (gas phase, atoms numbered as in the SMILES, hydrogens last):

C#CC/N=C/CNC(C)=O

{"bond": "C1#C2", "length_angstrom": 1.204}
{"bond": "C2-C3", "length_angstrom": 1.462}
{"bond": "C3-N4", "length_angstrom": 1.458}
{"bond": "N4=C5", "length_angstrom": 1.267}
{"bond": "C5-C6", "length_angstrom": 1.493}
{"bond": "C6-N7", "length_angstrom": 1.435}
{"bond": "N7-C8", "length_angstrom": 1.354}
{"bond": "C8-C9", "length_angstrom": 1.508}
{"bond": "C8=O10", "length_angstrom": 1.220}
{"bond": "C1-H11", "length_angstrom": 1.061}
{"bond": "C3-H12", "length_angstrom": 1.096}
{"bond": "C3-H13", "length_angstrom": 1.090}
{"bond": "C5-H14", "length_angstrom": 1.094}
{"bond": "C6-H15", "length_angstrom": 1.094}
{"bond": "C6-H16", "length_angstrom": 1.094}
{"bond": "N7-H17", "length_angstrom": 1.006}
{"bond": "C9-H18", "length_angstrom": 1.087}
{"bond": "C9-H19", "length_angstrom": 1.087}
{"bond": "C9-H20", "length_angstrom": 1.088}

{"angle": "C1-C2-C3", "value_degrees": 179.4}
{"angle": "C2-C3-N4", "value_degrees": 110.7}
{"angle": "C3-N4-C5", "value_degrees": 116.8}
{"angle": "N4-C5-C6", "value_degrees": 121.4}
{"angle": "C5-C6-N7", "value_degrees": 110.6}
{"angle": "C6-N7-C8", "value_degrees": 120.7}
{"angle": "N7-C8-C9", "value_degrees": 115.8}
{"angle": "N7-C8-O10", "value_degrees": 121.8}
{"angle": "C9-C8-O10", "value_degrees": 122.4}

C#CC/N=C\CO

{"bond": "C1#C2", "length_angstrom": 1.206}
{"bond": "C2-C3", "length_angstrom": 1.464}
{"bond": "C3-N4", "length_angstrom": 1.471}
{"bond": "N4=C5", "length_angstrom": 1.273}
{"bond": "C5-C6", "length_angstrom": 1.509}
{"bond": "C6-O7", "length_angstrom": 1.418}
{"bond": "C1-H8", "length_angstrom": 1.062}
{"bond": "C3-H9", "length_angstrom": 1.087}
{"bond": "C3-H10", "length_angstrom": 1.092}
{"bond": "C5-H11", "length_angstrom": 1.088}
{"bond": "C6-H12", "length_angstrom": 1.091}
{"bond": "C6-H13", "length_angstrom": 1.088}
{"bond": "O7-H14", "length_angstrom": 0.962}

{"angle": "C1-C2-C3", "value_degrees": 178.9}
{"angle": "C2-C3-N4", "value_degrees": 112.8}
{"angle": "C3-N4-C5", "value_degrees": 118.3}
{"angle": "N4-C5-C6", "value_degrees": 128.5}
{"angle": "C5-C6-O7", "value_degrees": 110.2}